**Vibrations (calculated, gas phase, harmonic)**

COC(=O)S[C@@]12CC[C@H](CC(=O)[C@@H]3CCNCN3)CC[C@H]1CC2, C17H28N2O3S

Harmonic vibrations (cm^-1): 9, 20, 26, 44, 65, 75, 90, 103, 114, 130, 138, 154, 162, 188, 200, 217, 248, 258, 274, 285, 302, 314, 327, 353, 367, 392, 413, 416, 460, 467, 484, 485, 542, 570, 591, 599, 609, 660, 689, 703, 736, 776, 794, 812, 822, 835, 846, 846, 889, 890, 903, 924, 931, 947, 952, 986, 1005, 1010, 1017, 1032, 1037, 1053, 1060, 1068, 1086, 1098, 1106, 1120, 1130, 1154, 1161, 1170, 1177, 1182, 1189, 1196, 1198, 1210, 1220, 1224, 1225, 1245, 1263, 1269, 1280, 1296, 1300, 1310, 1320, 1324, 1340, 1354, 1365, 1366, 1369, 1374, 1384, 1398, 1399, 1406, 1416, 1426, 1460, 1473, 1478, 1482, 1486, 1487, 1490, 1492, 1496, 1498, 1501, 1505, 1508, 1509, 1510, 1755, 1768, 2997, 3002, 3006, 3011, 3015, 3022, 3025, 3028, 3040, 3044, 3053, 3060, 3061, 3066, 3068, 3073, 3074, 3083, 3088, 3098, 3098, 3115, 3130, 3148, 3150, 3183, 3475, 3506
Zero-point energy: 1169 kJ/mol
Entropy at 298.15 K (vibrations below 60 cm^-1 counted as 60): 666.2 J/(mol K)
Rotational constants (GHz): 0.381, 0.120, 0.103

CN(C)[C@@H]1CCC(=O)[C@@H](Br)C1, C8H14BrNO

Harmonic vibrations (cm^-1): 60, 68, 86, 134, 183, 218, 240, 250, 257, 320, 351, 396, 420, 466, 493, 503, 550, 675, 714, 765, 819, 887, 907, 969, 977, 1035, 1067, 1070, 1094, 1120, 1127, 1150, 1172, 1186, 1217, 1241, 1272, 1279, 1299, 1318, 1341, 1358, 1366, 1388, 1425, 1447, 1474, 1478, 1479, 1490, 1503, 1509, 1513, 1526, 1775, 2951, 2957, 3022, 3033, 3045, 3051, 3073, 3083, 3094, 3105, 3122, 3128, 3132, 3140
Zero-point energy: 564 kJ/mol
Entropy at 298.15 K (vibrations below 60 cm^-1 counted as 60): 450.9 J/(mol K)
Rotational constants (GHz): 1.122, 0.555, 0.427

CP(C)c1ccnc(C(=O)OCCN)n1, C9H14N3O2P

Harmonic vibrations (cm^-1): 16, 25, 52, 58, 86, 111, 120, 172, 176, 190, 217, 228, 248, 270, 280, 296, 341, 380, 393, 411, 469, 511, 607, 680, 695, 737, 755, 768, 828, 831, 848, 862, 873, 887, 910, 927, 941, 971, 1003, 1007, 1027, 1114, 1127, 1145, 1193, 1208, 1210, 1219, 1268, 1316, 1330, 1334, 1347, 1392, 1426, 1451, 1462, 1466, 1468, 1476, 1483, 1505, 1510, 1574, 1608, 1662, 1800, 2998, 3031, 3038, 3069, 3086, 3122, 3126, 3129, 3130, 3151, 3177, 3213, 3507, 3595
Zero-point energy: 608 kJ/mol
Entropy at 298.15 K (vibrations below 60 cm^-1 counted as 60): 543.6 J/(mol K)
Rotational constants (GHz): 1.393, 0.232, 0.205

O=C(O[C@@H]1Cc2ncnc(Br)c2CO1)c1ccc2c(c1)NCC2, C16H14BrN3O3

Harmonic vibrations (cm^-1): 13, 19, 28, 50, 80, 97, 112, 158, 169, 188, 200, 240, 252, 265, 285, 304, 308, 355, 378, 407, 426, 459, 495, 517, 535, 548, 552, 562, 583, 598, 661, 668, 715, 753, 762, 769, 776, 793, 820, 845, 847, 882, 898, 907, 910, 950, 961, 968, 979, 986, 1024, 1038, 1061, 1062, 1086, 1093, 1132, 1145, 1185, 1193, 1195, 1209, 1219, 1226, 1229, 1242, 1284, 1288, 1295, 1306, 1317, 1347, 1370, 1371, 1376, 1385, 1401, 1424, 1431, 1462, 1475, 1482, 1492, 1495, 1526, 1538, 1589, 1610, 1634, 1667, 1787, 3004, 3027, 3042, 3065, 3114, 3114, 3120, 3124, 3145, 3186, 3200, 3203, 3221, 3593
Zero-point energy: 747 kJ/mol
Entropy at 298.15 K (vibrations below 60 cm^-1 counted as 60): 589.8 J/(mol K)
Rotational constants (GHz): 0.338, 0.109, 0.096